Bond dissociation enthalpy by substituent, calculated (isolated molecules, 298.15 K, ±1.8 kJ/mol):

substituent                molecule                        product                                 bond dissociation enthalpy (kJ/mol)
isopropenyl                C=C(C)C1=CC(CCO)C1              C=C(C)C1=C[C](CCO)C1 + [H]              347
2-thienyl                  OCCC1C=C(c2cccs2)C1             OCC[C]1C=C(c2cccs2)C1 + [H]             348
propynyl                   CC#CC1=CC(CCO)C1                CC#CC1=C[C](CCO)C1 + [H]                349
4-(trifluoromethyl)phenyl  OCCC1C=C(c2ccc(C(F)(F)F)cc2)C1  OCC[C]1C=C(c2ccc(C(F)(F)F)cc2)C1 + [H]  351
H                          OCCC1C=CC1                      OCC[C]1C=CC1 + [H]                      373
acetamido                  CC(=O)NC1=CC(CCO)C1             CC(=O)NC1=C[C](CCO)C1 + [H]             375
bromo                      OCCC1C=C(Br)C1                  OCC[C]1C=C(Br)C1 + [H]                  378
phenoxy                    OCCC1C=C(Oc2ccccc2)C1           OCC[C]1C=C(Oc2ccccc2)C1 + [H]           380
trifluoromethoxy           OCCC1C=C(OC(F)(F)F)C1           OCC[C]1C=C(OC(F)(F)F)C1 + [H]           388